Relaxed molecules, calculated positions (Å). Atoms in the order of the SMILES, hydrogens last

atom x y z
C1 0.43 -0.77 2.30
C2 0.74 0.23 1.46
C3 -0.26 0.97 0.64
C4 -0.06 0.75 -0.86
C5 -0.20 -0.71 -1.28
S6 0.24 -1.00 -2.99
Cl7 -1.85 -1.31 -0.89
H8 -0.59 -1.09 2.43
H9 1.19 -1.28 2.87
H10 1.78 0.52 1.35
H11 -0.17 2.04 0.83
H12 -1.27 0.67 0.93
H13 0.93 1.07 -1.16
H14 -0.78 1.34 -1.43
H15 0.47 -1.34 -0.70
H16 -0.59 -0.09 -3.50

Bonds of each atom but hydrogen, with their lengths:
C1: C2 1.34, H8 1.08, H9 1.08
C2: C1 1.34, C3 1.49, H10 1.09
C3: C2 1.49, C4 1.53, H11 1.09, H12 1.09
C4: C3 1.53, C5 1.53, H13 1.08, H14 1.09
C5: C4 1.53, S6 1.79, Cl7 1.80, H15 1.09
S6: C5 1.79, H16 1.33
Cl7: C5 1.80

Double bond: C1=C2

SMILES: C=CCC[C@H](S)Cl

atom x y z
C1 -0.96 2.53 0.09
C2 -0.24 1.61 -0.55
C3 -0.41 0.13 -0.38
C4 0.84 -0.51 0.21
C5 0.74 -1.99 0.37
N6 -0.30 -2.65 0.03
H7 -1.74 2.25 0.78
H8 -0.78 3.59 -0.05
H9 0.54 1.93 -1.23
H10 -0.63 -0.33 -1.34
H11 -1.27 -0.07 0.26
H12 1.71 -0.30 -0.42
H13 1.07 -0.07 1.18
H14 1.61 -2.48 0.81
H15 -0.18 -3.64 0.22

Bonds of each atom but hydrogen, with their lengths:
C1: C2 1.33, H7 1.08, H8 1.08
C2: C1 1.33, C3 1.50, H9 1.08
C3: C2 1.50, C4 1.52, H10 1.09, H11 1.09
C4: C3 1.52, C5 1.49, H12 1.09, H13 1.09
C5: C4 1.49, N6 1.28, H14 1.09
N6: C5 1.28, H15 1.02

Double bonds: C1=C2, C5=N6

SMILES: C=CCCC=N

atom x y z
O1 -0.79 0.14 -2.33
C2 0.34 -0.09 -1.52
C3 0.74 -1.55 -1.53
Br4 1.24 -2.12 -3.33
C5 0.00 0.30 -0.10
C6 1.00 0.76 0.75
C7 0.72 1.06 2.08
C8 -0.57 0.90 2.56
C9 -1.58 0.44 1.72
C10 -1.29 0.14 0.39
H11 -0.58 -0.20 -3.21
H12 1.19 0.51 -1.86
H13 -0.08 -2.18 -1.22
H14 1.62 -1.73 -0.90
H15 2.01 0.90 0.37
H16 1.50 1.43 2.72
H17 -0.80 1.14 3.59
H18 -2.59 0.32 2.09
H19 -2.07 -0.20 -0.28

Bonds of each atom but hydrogen, with their lengths:
O1: C2 1.41, H11 0.97
C2: O1 1.41, C3 1.51, C5 1.51, H12 1.09
C3: C2 1.51, Br4 1.95, H13 1.08, H14 1.10
Br4: C3 1.95
C5: C2 1.51, C6 1.39, C10 1.39
C6: C5 1.39, C7 1.39, H15 1.09
C7: C6 1.39, C8 1.39, H16 1.07
C8: C7 1.39, C9 1.39, H17 1.08
C9: C8 1.39, C10 1.39, H18 1.08
C10: C5 1.39, C9 1.39, H19 1.08

Aromatic bonds: C5:C6, C5:C10, C6:C7, C7:C8, C8:C9, C9:C10

SMILES: O[C@H](CBr)c1ccccc1

atom x y z
O1 1.66 -2.83 -2.82
C2 0.65 -2.89 -2.16
C3 -0.35 -4.00 -2.36
F4 -1.60 -3.66 -1.90
N5 0.37 -2.02 -1.09
C6 0.42 -0.77 -1.32
C7 0.22 0.23 -0.27
C8 -0.07 -0.15 1.04
C9 -0.26 0.81 2.01
C10 -0.16 2.16 1.68
C11 -0.36 3.18 2.76
F12 -0.35 4.43 2.29
F13 0.59 3.10 3.70
F14 -1.53 3.00 3.39
C15 0.13 2.55 0.38
C16 0.31 1.58 -0.60
H17 -0.40 -4.23 -3.42
H18 0.00 -4.88 -1.81
H19 0.62 -0.39 -2.33
H20 -0.15 -1.21 1.27
H21 -0.49 0.52 3.03
H22 0.20 3.60 0.13
H23 0.53 1.87 -1.62

Bonds of each atom but hydrogen, with their lengths:
O1: C2 1.21
C2: O1 1.21, C3 1.51, N5 1.41
C3: C2 1.51, F4 1.37, H17 1.09, H18 1.10
F4: C3 1.37
N5: C2 1.41, C6 1.27
C6: N5 1.27, C7 1.46, H19 1.10
C7: C6 1.46, C8 1.39, C16 1.39
C8: C7 1.39, C9 1.38, H20 1.09
C9: C8 1.38, C10 1.39, H21 1.09
C10: C9 1.39, C11 1.50, C15 1.39
C11: C10 1.50, F12 1.34, F13 1.34, F14 1.34
F12: C11 1.34
F13: C11 1.34
F14: C11 1.34
C15: C10 1.39, C16 1.39, H22 1.08
C16: C7 1.39, C15 1.39, H23 1.08

Double bonds: O1=C2, N5=C6
Aromatic bonds: C7:C8, C7:C16, C8:C9, C9:C10, C10:C15, C15:C16

SMILES: O=C(CF)/N=C/c1ccc(C(F)(F)F)cc1

atom x y z
O1 -2.97 0.76 -1.74
C2 -2.05 0.11 -2.16
C3 -0.59 0.39 -1.89
C4 -0.34 1.76 -1.35
C5 -0.04 2.07 -0.08
C6 -0.02 1.13 1.05
C7 1.07 1.13 1.93
C8 1.12 0.25 3.00
C9 0.07 -0.64 3.20
C10 0.13 -1.63 4.33
F11 0.94 -1.23 5.31
F12 0.60 -2.82 3.91
F13 -1.07 -1.86 4.86
C14 -1.02 -0.65 2.35
C15 -1.07 0.24 1.28
C16 0.22 0.14 -3.15
C17 1.65 -0.28 -3.02
C18 0.62 -1.27 -3.49
H19 -2.23 -0.79 -2.79
H20 -0.28 -0.36 -1.15
H21 -0.34 2.56 -2.08
H22 0.21 3.10 0.15
H23 1.88 1.83 1.78
H24 1.96 0.25 3.67
H25 -1.85 -1.32 2.53
H26 -1.94 0.27 0.64
H27 -0.02 0.78 -3.98
H28 2.36 0.09 -3.74
H29 2.04 -0.39 -2.02
H30 0.63 -1.57 -4.52
H31 0.33 -2.05 -2.80

Bonds of each atom but hydrogen, with their lengths:
O1: C2 1.20
C2: O1 1.20, C3 1.51, H19 1.11
C3: C2 1.51, C4 1.49, C16 1.52, H20 1.10
C4: C3 1.49, C5 1.34, H21 1.08
C5: C4 1.34, C6 1.47, H22 1.08
C6: C5 1.47, C7 1.40, C15 1.40
C7: C6 1.40, C8 1.39, H23 1.08
C8: C7 1.39, C9 1.39, H24 1.07
C9: C8 1.39, C10 1.50, C14 1.38
C10: C9 1.50, F11 1.33, F12 1.35, F13 1.33
F11: C10 1.33
F12: C10 1.35
F13: C10 1.33
C14: C9 1.38, C15 1.39, H25 1.08
C15: C6 1.40, C14 1.39, H26 1.08
C16: C3 1.52, C17 1.50, C18 1.50, H27 1.08
C17: C16 1.50, C18 1.50, H28 1.08, H29 1.08
C18: C16 1.50, C17 1.50, H30 1.07, H31 1.08

Double bonds: O1=C2, C4=C5
Aromatic bonds: C6:C7, C6:C15, C7:C8, C8:C9, C9:C14, C14:C15

SMILES: O=C[C@H](/C=C\c1ccc(C(F)(F)F)cc1)C1CC1

atom x y z
C1 0.76 -2.39 -3.75
S2 -0.07 -2.28 -2.16
C3 0.90 -0.93 -1.40
C4 2.28 -1.51 -1.20
O5 3.22 -1.26 -1.92
C6 0.27 -0.55 -0.10
C7 -0.16 0.68 0.17
C8 -0.79 1.15 1.45
C9 0.10 2.25 2.05
C10 -2.16 1.75 1.12
C11 -0.96 0.03 2.47
H12 0.64 -1.47 -4.31
H13 0.28 -3.20 -4.29
H14 1.82 -2.61 -3.63
H15 0.95 -0.08 -2.09
H16 2.36 -2.23 -0.37
H17 0.17 -1.35 0.63
H18 -0.04 1.44 -0.59
H19 1.08 1.85 2.31
H20 -0.36 2.66 2.95
H21 0.24 3.06 1.34
H22 -2.06 2.56 0.39
H23 -2.63 2.15 2.02
H24 -2.82 1.00 0.69
H25 -1.43 0.42 3.37
H26 0.00 -0.40 2.75
H27 -1.60 -0.76 2.08

Bonds of each atom but hydrogen, with their lengths:
C1: S2 1.80, H12 1.08, H13 1.09, H14 1.09
S2: C1 1.80, C3 1.83
C3: S2 1.83, C4 1.51, C6 1.49, H15 1.10
C4: C3 1.51, O5 1.21, H16 1.10
O5: C4 1.21
C6: C3 1.49, C7 1.33, H17 1.09
C7: C6 1.33, C8 1.50, H18 1.08
C8: C7 1.50, C9 1.54, C10 1.53, C11 1.52
C9: C8 1.54, H19 1.09, H20 1.09, H21 1.09
C10: C8 1.53, H22 1.09, H23 1.09, H24 1.09
C11: C8 1.52, H25 1.09, H26 1.09, H27 1.09

Double bonds: C4=O5, C6=C7

SMILES: CS[C@H](C=O)/C=C/C(C)(C)C